Conformers (computed, isolated molecules, atoms numbered as in the SMILES, hydrogens last, machine-learned potential, ±0.004 eV):

CC(=O)OCC(=O)CC1CCC1

| conformer | shape | relative energy (eV) |
| --- | --- | --- |
| 1 | C1-C2-O4-C5 -173°; C2-O4-C5-C6 70°; O4-C5-C6-O7 10°; C5-C6-C8-C9 -168°; C6-C8-C9-C10 70° | 0.000 |
| 2 | C1-C2-O4-C5 173°; C2-O4-C5-C6 -70°; O4-C5-C6-O7 -11°; C5-C6-C8-C9 178°; C6-C8-C9-C10 174° | 0.003 |
| 3 | C1-C2-O4-C5 172°; C2-O4-C5-C6 -73°; O4-C5-C6-O7 -3°; C5-C6-C8-C9 -103°; C6-C8-C9-C10 51° | 0.011 |
| 4 | C1-C2-O4-C5 172°; C2-O4-C5-C6 -75°; O4-C5-C6-O7 0°; C5-C6-C8-C9 -134°; C6-C8-C9-C10 68° | 0.017 |
| 5 | C1-C2-O4-C5 174°; C2-O4-C5-C6 -70°; O4-C5-C6-O7 -11°; C5-C6-C8-C9 169°; C6-C8-C9-C10 -172° | 0.034 |

N#CCC(O)(O)CN

| conformer | shape | relative energy (eV) |
| --- | --- | --- |
| 1 | C2-C3-C4-O5 55°; C3-C4-O5-H11 -71°; C3-C4-O6-H12 -160°; C3-C4-C7-N8 170°; C4-C7-N8-H15 -165°; hydrogen bond O6-H···N8 2.12 Å | 0.000 |
| 2 | C2-C3-C4-O5 -65°; C3-C4-O5-H11 157°; C3-C4-O6-H12 84°; C3-C4-C7-N8 -170°; C4-C7-N8-H15 -78°; hydrogen bond O5-H···N8 2.07 Å | 0.001 |
| 3 | C2-C3-C4-O5 -170°; C3-C4-O5-H11 -154°; C3-C4-O6-H12 -105°; C3-C4-C7-N8 89°; C4-C7-N8-H15 -84°; hydrogen bond O6-H···N8 1.96 Å | 0.067 |
| 4 | C2-C3-C4-O5 53°; C3-C4-O5-H11 -54°; C3-C4-O6-H12 166°; C3-C4-C7-N8 57°; C4-C7-N8-H15 65° | 0.109 |

C[C@H](Cc1ccc(N)cc1)OC(=O)CC(F)(F)F

| conformer | shape | relative energy (eV) |
| --- | --- | --- |
| 1 | C1-C2-C3-C4 70°; C2-C3-C4-C5 -103°; C6-C7-N8-H27 -156°; C1-C2-O11-C12 -157°; C2-O11-C12-O13 3° | 0.000 |
| 2 | C1-C2-C3-C4 71°; C2-C3-C4-C5 -104°; C6-C7-N8-H27 -27°; C1-C2-O11-C12 -157°; C2-O11-C12-O13 1° | 0.003 |
| 3 | C1-C2-C3-C4 178°; C2-C3-C4-C5 -82°; C6-C7-N8-H27 27°; C1-C2-O11-C12 -86°; C2-O11-C12-O13 -1° | 0.013 |
| 4 | C1-C2-C3-C4 -180°; C2-C3-C4-C5 -76°; C6-C7-N8-H27 157°; C1-C2-O11-C12 -91°; C2-O11-C12-O13 4° | 0.014 |
| 5 | C1-C2-C3-C4 -57°; C2-C3-C4-C5 -87°; C6-C7-N8-H27 -156°; C1-C2-O11-C12 -156°; C2-O11-C12-O13 0° | 0.026 |

CC(C)(C)/C=C/C(=O)CC(F)(F)F

| conformer | shape | relative energy (eV) |
| --- | --- | --- |
| 1 | C1-C2-C5-C6 -120°; C5-C6-C7-O8 179°; C6-C7-C9-C10 -88°; C7-C9-C10-F11 -56° | 0.000 |
| 2 | C1-C2-C5-C6 -1°; C5-C6-C7-O8 -3°; C6-C7-C9-C10 -72°; C7-C9-C10-F11 -55° | 0.003 |
| 3 | C1-C2-C5-C6 0°; C5-C6-C7-O8 180°; C6-C7-C9-C10 -179°; C7-C9-C10-F11 61° | 0.016 |
| 4 | C1-C2-C5-C6 120°; C5-C6-C7-O8 -1°; C6-C7-C9-C10 179°; C7-C9-C10-F11 -180° | 0.026 |

CC(C)(C)/C=C\C(=O)CC(F)(F)F

| conformer | shape | relative energy (eV) |
| --- | --- | --- |
| 1 | C1-C2-C5-C6 -49°; C5-C6-C7-O8 -21°; C6-C7-C9-C10 -71°; C7-C9-C10-F11 68° | 0.000 |
| 2 | C1-C2-C5-C6 -59°; C5-C6-C7-O8 -4°; C6-C7-C9-C10 -76°; C7-C9-C10-F11 -54° | 0.001 |
| 3 | C1-C2-C5-C6 -178°; C5-C6-C7-O8 -4°; C6-C7-C9-C10 -180°; C7-C9-C10-F11 180° | 0.015 |

c1n[nH]c(CS[C@H]2CCCCOC2)n1

| conformer | shape | relative energy (eV) |
| --- | --- | --- |
| 1 | N3-C4-C5-S6 -33°; C4-C5-S6-C7 100°; C5-S6-C7-C8 174°; hydrogen bond N3-H···O12 1.91 Å | 0.000 |
| 2 | N3-C4-C5-S6 -54°; C4-C5-S6-C7 -60°; C5-S6-C7-C8 -50° | 0.011 |
| 3 | N3-C4-C5-S6 -31°; C4-C5-S6-C7 -67°; C5-S6-C7-C8 158° | 0.022 |
| 4 | N3-C4-C5-S6 -42°; C4-C5-S6-C7 -74°; C5-S6-C7-C8 -53° | 0.038 |
| 5 | N3-C4-C5-S6 -59°; C4-C5-S6-C7 -63°; C5-S6-C7-C8 -44° | 0.040 |